## Conformers (computed, isolated molecules, atoms numbered as in the SMILES, hydrogens last, ±0.004 eV)

### O=C(O)/C(=N\O)[C@H]1CCCC[C@@H]1C(F)(F)F

conformer	shape	energy above the lowest (eV)
1	O1-C2-O3-H17 175°; O1-C2-C4-N5 -167°; C4-N5-O6-H18 -175°; C2-C4-C7-C8 -72°; C11-C12-C13-F14 174°; C4 on C7 equatorial; C13 on C12 equatorial; hydrogen bond O3-H···O6 1.73 Å	0.000
2	O1-C2-O3-H17 -175°; O1-C2-C4-N5 165°; C4-N5-O6-H18 174°; C2-C4-C7-C8 108°; C11-C12-C13-F14 179°; C4 on C7 equatorial; C13 on C12 equatorial; hydrogen bond O3-H···O6 1.74 Å	0.068
3	O1-C2-O3-H17 -3°; O1-C2-C4-N5 120°; C4-N5-O6-H18 -177°; C2-C4-C7-C8 -57°; C11-C12-C13-F14 173°; C4 on C7 equatorial; C13 on C12 equatorial	0.105
4	O1-C2-O3-H17 2°; O1-C2-C4-N5 -78°; C4-N5-O6-H18 -179°; C2-C4-C7-C8 -52°; C11-C12-C13-F14 -66°; C4 on C7 equatorial; C13 on C12 equatorial	0.140
5	O1-C2-O3-H17 171°; O1-C2-C4-N5 -160°; C4-N5-O6-H18 -177°; C2-C4-C7-C8 67°; C11-C12-C13-F14 175°; C4 on C7 axial; C13 on C12 axial; hydrogen bond O3-H···O6 1.75 Å	0.140

### C[Si](C)(C)OCCc1cccnc1

conformer	shape	energy above the lowest (eV)
1	C1-Si2-O5-C6 -53°; Si2-O5-C6-C7 130°; O5-C6-C7-C8 -62°; C6-C7-C8-C9 89°	0.000
2	C1-Si2-O5-C6 46°; Si2-O5-C6-C7 -128°; O5-C6-C7-C8 61°; C6-C7-C8-C9 -87°	0.002
3	C1-Si2-O5-C6 64°; Si2-O5-C6-C7 129°; O5-C6-C7-C8 -64°; C6-C7-C8-C9 -87°	0.002
4	C1-Si2-O5-C6 77°; Si2-O5-C6-C7 126°; O5-C6-C7-C8 -63°; C6-C7-C8-C9 -90°	0.003
5	C1-Si2-O5-C6 114°; Si2-O5-C6-C7 -128°; O5-C6-C7-C8 62°; C6-C7-C8-C9 -98°	0.056

### CO[C@H](O)C[Si](C)(C)C

conformer	shape	energy above the lowest (eV)
1	C1-O2-C3-O4 -64°; O2-C3-O4-H14 -71°; O2-C3-C5-Si6 -55°; C3-C5-Si6-C7 -38°	0.000
2	C1-O2-C3-O4 -65°; O2-C3-O4-H14 -68°; O2-C3-C5-Si6 49°; C3-C5-Si6-C7 43°	0.022
3	C1-O2-C3-O4 -65°; O2-C3-O4-H14 -66°; O2-C3-C5-Si6 178°; C3-C5-Si6-C7 163°	0.031
4	C1-O2-C3-O4 68°; O2-C3-O4-H14 55°; O2-C3-C5-Si6 -176°; C3-C5-Si6-C7 158°	0.074

### COC[C@H]1C(=O)NC(=O)[C@@H]1S

conformer	shape	energy above the lowest (eV)
1	C1-O2-C3-C4 175°; O2-C3-C4-C5 -61°; C8-C10-S11-H20 54°	0.000
2	C1-O2-C3-C4 175°; O2-C3-C4-C5 -65°; C8-C10-S11-H20 -59°	0.057
3	C1-O2-C3-C4 180°; O2-C3-C4-C5 179°; C8-C10-S11-H20 50°	0.066
4	C1-O2-C3-C4 -72°; O2-C3-C4-C5 -175°; C8-C10-S11-H20 54°	0.085
5	C1-O2-C3-C4 180°; O2-C3-C4-C5 -180°; C8-C10-S11-H20 -173°	0.087

### CS(=O)(=O)[C@H]1CCCC[C@@H]1Cl

conformer	shape	energy above the lowest (eV)
1	C1-S2-C5-C6 163°; S2 on C5 equatorial; Cl11 on C10 equatorial	0.000
2	C1-S2-C5-C6 70°; S2 on C5 axial; Cl11 on C10 axial	0.030
3	C1-S2-C5-C6 -86°; S2 on C5 equatorial; Cl11 on C10 equatorial	0.127
4	C1-S2-C5-C6 -48°; S2 on C5 axial; Cl11 on C10 axial	0.147
5	C1-S2-C5-C6 43°; S2 on C5 equatorial; Cl11 on C10 equatorial	0.150

### OCCc1[nH]cc(NO)c1OC(F)(F)F

conformer	shape	energy above the lowest (eV)
1	H16-O1-C2-C3 178°; O1-C2-C3-C4 -66°; C2-C3-C4-N5 56°; C6-C7-N8-O9 -15°; C7-N8-O9-H24 122°; hydrogen bond N5-H···O1 2.24 Å	0.000
2	H16-O1-C2-C3 178°; O1-C2-C3-C4 66°; C2-C3-C4-N5 -46°; C6-C7-N8-O9 26°; C7-N8-O9-H24 -125°; hydrogen bond N5-H···O1 2.17 Å	0.025
3	H16-O1-C2-C3 -180°; O1-C2-C3-C4 -66°; C2-C3-C4-N5 48°; C6-C7-N8-O9 -104°; C7-N8-O9-H24 -118°; hydrogen bond N5-H···O1 2.17 Å	0.035
4	H16-O1-C2-C3 -84°; O1-C2-C3-C4 58°; C2-C3-C4-N5 -73°; C6-C7-N8-O9 -23°; C7-N8-O9-H24 125°	0.069